## Isomers (computed, isolated molecules, 298.15 K, ±0.4 kcal/mol)

### C6H8N3P

isomer: relative enthalpy (kcal/mol)
- C#Cn1cc(P(C)C)nn1: 69.0
- C#CC[P@@](C)c1cn[nH]n1: 54.5
- CP(C)c1c[nH]c(C#N)n1: 0.0

### C6H7ClO3

- O=C(Cl)CCC(=O)[C@@H]1CO1: 33.8
- CC(=O)O/C=C\[C@@H](Cl)C=O: 24.2
- CC(=O)CC(=O)C(=O)CCl: 19.2
- CC(=O)[C@@H]1C(=O)OC[C@H]1Cl: 2.6
- CC(=O)[C@@H]1C[C@@H](Cl)OC1=O: 0.0

### C11H22N2O2S

- C[C@@]12CCCC[C@@]1(S(N)(=O)=O)CCCNC2: 2.2
- C[C@@]12CCCC[C@]1(S(N)(=O)=O)CCCNC2: 0.0

### C8H12O5

- COC[C@@H]1C(=O)OC[C@@H]1C(=O)OC: 0.7
- COC[C@@H]1C(=O)OC[C@H]1C(=O)OC: 0.0